Geometry and vibrations of O=[N+]([O-])[C@@H]1C[C@@H](S)[C@@H](C#COC(F)(F)F)[C@@H]2CNC[C@H]21, C11H13F3N2O3S (computed, isolated molecules, Å, at the energy minimum):

Frequencies (harmonic, cm-1): 8, 19, 28, 32, 60, 75, 84, 106, 118, 140, 156, 214, 221, 236, 265, 296, 302, 357, 374, 384, 399, 445, 454, 479, 507, 529, 566, 603, 610, 621, 622, 706, 713, 734, 762, 783, 844, 869, 894, 918, 933, 944, 965, 986, 991, 1002, 1078, 1093, 1100, 1126, 1137, 1157, 1174, 1194, 1211, 1213, 1222, 1240, 1254, 1266, 1281, 1292, 1307, 1314, 1327, 1336, 1344, 1360, 1371, 1372, 1381, 1407, 1414, 1427, 1450, 1497, 1525, 1532, 1610, 2371, 2705, 2988, 3006, 3019, 3028, 3049, 3053, 3085, 3093, 3094, 3103, 3124, 3585
Zero-point energy: 6.675 eV
Entropy at 298.15 K (vibrations below 60 cm^-1 counted as 60): 599.9 J/(mol K)
Rotational constants (GHz): 0.647, 0.146, 0.131

33
O=[N+]([O-])[C@@H]1C[C@@H](S)[C@@H](C#COC(F)(F)F)[C@@H]2CNC[C@H]21 C11H13F3N2O3S
O -3.201 -3.317 -0.100
N -2.074 -3.096 -0.511
O -1.341 -3.920 -1.039
C -1.535 -1.701 -0.351
C -1.235 -1.133 -1.737
C -0.603 0.261 -1.668
S -1.896 1.432 -1.134
C 0.646 0.258 -0.756
C 1.258 1.585 -0.669
C 1.735 2.683 -0.579
O 2.313 3.869 -0.500
C 1.474 4.893 -0.129
F 0.464 5.018 -0.976
F 2.192 5.990 -0.138
F 0.976 4.698 1.080
C 0.293 -0.318 0.607
C 1.413 -0.544 1.608
N 0.814 -1.494 2.566
C -0.330 -2.173 1.924
C -0.267 -1.730 0.469
H -2.328 -1.156 0.156
H -2.144 -1.095 -2.338
H -0.536 -1.810 -2.231
H -0.299 0.548 -2.673
H -1.126 2.526 -1.166
H 1.374 -0.411 -1.231
H -0.467 0.319 1.068
H 1.717 0.373 2.109
H 2.287 -0.960 1.093
H 1.495 -2.161 2.891
H -0.270 -3.255 2.038
H -1.267 -1.840 2.379
H 0.467 -2.342 -0.066